Proton affinities (computed, gas phase, 298.15 K, ±0.5 kcal/mol):

CC(=O)Nc1cnc(C(N)=O)cn1:

ion formed,atom,proton affinity (kcal/mol)
CC(=O)Nc1cnc(C(N)=O)c[nH+]1,N,217.5
CC(=O)Nc1c[nH+]c(C(N)=O)cn1,N,216.4
CC(=O)Nc1cnc(C(N)=[OH+])cn1,O,214.4
CC(=[OH+])Nc1cnc(C(N)=O)cn1,O,213.1

CC(=O)Nc1cnc(CN)cn1:

ion formed,atom,proton affinity (kcal/mol)
CC(=O)Nc1c[nH+]c(CN)cn1,N,228.9
CC(=O)Nc1cnc(CN)c[nH+]1,N,225.7
CC(=O)Nc1cnc(C[NH3+])cn1,N,225.0
CC(=[OH+])Nc1cnc(CN)cn1,O,220.4

CC(=O)Nc1cnc(Cl)cn1:

ion formed,atom,proton affinity (kcal/mol)
CC(=[OH+])Nc1cnc(Cl)cn1,O,212.4

CC(=O)Nc1cnc(F)cn1:

ion formed,atom,proton affinity (kcal/mol)
CC(=[OH+])Nc1cnc(F)cn1,O,211.9
CC(=O)Nc1c[nH+]c(F)cn1,N,206.3

CC(=O)Nc1cnc(N)cn1:

ion formed,atom,proton affinity (kcal/mol)
CC(=O)Nc1cnc(N)c[nH+]1,N,225.4
CC(=[OH+])Nc1cnc(N)cn1,O,222.9
CC(=O)Nc1c[nH+]c(N)cn1,N,220.8
CC(=O)Nc1cnc([NH3+])cn1,N,206.6

CC(=O)Nc1cnc(NC(C)=O)cn1:

ion formed,atom,proton affinity (kcal/mol)
CC(=O)Nc1cnc(NC(C)=[OH+])cn1,O,220.4

CC(=O)Nc1cnc(OC(C)=O)cn1:

ion formed,atom,proton affinity (kcal/mol)
CC(=O)Nc1cnc(OC(C)=O)c[nH+]1,N,220.6
CC(=O)Nc1c[nH+]c(OC(C)=O)cn1,N,220.0
CC(=O)Oc1cnc(NC(C)=[OH+])cn1,O,217.1

CC(=O)Nc1cnc([N+](=O)[O-])cn1:

ion formed,atom,proton affinity (kcal/mol)
CC(=O)Nc1cnc([N+](=O)[O-])c[nH+]1,N,207.8
CC(=[OH+])Nc1cnc([N+](=O)[O-])cn1,O,205.0

CC(=O)Oc1cnc(-c2ccccc2)cn1:

ion formed,atom,proton affinity (kcal/mol)
CC(=O)Oc1c[nH+]c(-c2ccccc2)cn1,N,219.0
CC(=O)Oc1cnc(-c2ccccc2)c[nH+]1,N,218.8

CC(=O)Oc1cnc(Br)cn1:

ion formed,atom,proton affinity (kcal/mol)
CC(=O)Oc1cnc(Br)c[nH+]1,N,210.1
CC(=O)Oc1c[nH+]c(Br)cn1,N,207.5
CC(=[OH+])Oc1cnc(Br)cn1,O,201.9

CC(=O)Oc1cnc(C#N)cn1:

ion formed,atom,proton affinity (kcal/mol)
CC(=O)Oc1cnc(C#N)c[nH+]1,N,203.2
CC(=O)Oc1c[nH+]c(C#N)cn1,N,199.6
CC(=[OH+])Oc1cnc(C#N)cn1,O,195.2
CC(=O)Oc1cnc(C#[NH+])cn1,N,188.7